**Geometry (computed, gas phase, Å, at the energy minimum)**

49
C14H29N3O3
H -0.574 -1.543 2.650
C 1.315 2.236 0.468
H -2.361 -0.564 1.123
H -1.029 1.365 1.855
H 1.289 -4.122 0.580
H 0.480 -1.358 -2.974
C -0.449 0.409 -2.067
H 1.076 2.108 1.525
H 0.183 -0.130 0.945
H 3.809 0.194 -1.815
H 1.687 1.285 0.082
H -2.972 2.128 -1.256
H -2.722 3.720 3.260
C 3.971 -0.767 -1.330
C -0.186 -1.080 -2.162
C -1.077 1.961 -0.242
H 2.399 -1.773 -2.405
C -0.470 -0.509 0.155
H -1.140 -4.106 1.095
C -2.049 2.698 -1.165
H -2.644 1.518 1.161
H 0.402 2.999 -1.188
C -1.650 1.962 1.180
H -2.105 -1.903 0.030
C 0.740 -3.192 0.729
H -1.621 2.821 -2.160
N -1.760 3.328 1.675
N 0.152 2.761 -0.238
H -0.852 3.763 1.545
H 2.875 -2.578 -0.913
H 0.489 0.961 -2.222
O 0.338 -2.760 -0.571
C -0.464 -3.426 1.617
H -2.091 -2.409 2.564
C 0.391 -1.382 -0.789
H 1.424 -2.462 1.170
H 2.113 2.975 0.406
H -0.131 -3.936 2.525
C 2.713 -1.601 -1.373
C -1.620 -1.289 0.794
N -0.979 0.570 -0.716
H -1.120 -1.630 -2.271
H 4.782 -1.283 -1.843
O 1.712 -0.891 -0.654
H -2.267 3.682 -0.761
C -1.203 -2.146 1.987
H 4.273 -0.586 -0.300
H -1.169 0.747 -2.811
O -1.911 3.233 3.104
SMILES: CCO[C@]12CCN([C@@](C)(CNO)NC)[C@H]1CCCCO2

20
C9H8N2S
C -0.123 0.957 -0.100
H -2.706 -0.040 0.127
H -1.649 -0.121 -2.151
C -1.854 -1.055 -1.651
N 0.621 4.343 0.118
N 2.043 1.327 0.906
C 0.020 -0.430 0.021
C 2.168 0.010 1.015
C -2.482 -1.007 -0.297
C 1.193 -0.900 0.591
H 4.166 0.588 1.953
S 3.642 -0.623 1.734
H -2.104 -1.878 -2.303
C -1.022 -1.373 -0.430
C 0.770 3.201 0.233
H 1.358 -1.963 0.710
C 0.904 1.768 0.352
H -0.777 -2.414 -0.278
H -3.163 -1.796 -0.019
H -1.005 1.408 -0.531
SMILES: N#Cc1cc(C2CC2)cc(S)n1